Computed forces (±0.2 kcal/mol/Å), one bond to hydrogen stretched or pressed. Atoms in the order of the SMILES, hydrogens last

molecule                        bond     relaxed length (Å)  length (Å)  force on H, away from its neighbour (kcal/mol/Å)  energy above the relaxed shape (kcal/mol)
O=C(OCCCO)OCc1ccccc1            C15–H29  1.082               1.189       -64.5                                             3.9
COCC[C@](O)(C#N)c1ccncc1        C3–H19   1.094               1.008       83.1                                              3.3
CCS                             S3–H9    1.337               1.230       86.7                                              4.2
C=CO[C@H](/C=C\[S@](C)=O)CO     C10–H21  1.091               0.960       146.2                                             8.4
C=C[C@H](N/C=C\C(C)=O)C(F)F     C10–H23  1.090               1.417       -102.4                                            22.8
COc1ccc(C(=N)Cc2ccc(Cl)cc2)cc1  C18–H32  1.080               1.189       -64.7                                             3.9
COC(=O)/C=C/C=C/c1ccc(Cl)cc1    C1–H18   1.087               1.001       85.7                                              3.4